A molecule relaxed and distorted, computed positions (bohr). Atoms in the order of the SMILES, hydrogens last

# O=C/C=C/[C@@H](O)[C@@H]1CO1

0.0119 hartree higher:
17
positions
O 6.622 -3.290 2.400
C 4.558 -3.392 1.203
C 2.520 -1.660 1.775
C 0.335 -1.909 0.362
C -1.905 -0.244 0.699
O -1.571 1.406 2.663
C -2.379 1.050 -1.820
C -1.255 3.569 -2.343
O -3.849 3.384 -1.516
H 4.308 -4.794 -0.223
H 2.648 -0.274 3.205
H 0.215 -3.443 -1.073
H -3.517 -1.544 1.080
H -2.805 2.677 2.468
H -3.079 -0.094 -3.335
H -1.014 4.134 -4.271
H 0.023 4.300 -0.966

Relaxed:
17
positions
O 6.617 -3.319 2.349
C 4.623 -3.398 1.232
C 2.488 -1.696 1.724
C 0.376 -1.919 0.362
C -1.900 -0.278 0.652
O -1.535 1.441 2.638
C -2.430 1.101 -1.807
C -1.258 3.534 -2.338
O -3.847 3.374 -1.508
H 4.300 -4.807 -0.278
H 2.684 -0.292 3.193
H 0.258 -3.370 -1.085
H -3.538 -1.493 1.044
H -2.805 2.731 2.432
H -3.031 -0.078 -3.373
H -1.031 4.136 -4.277
H 0.028 4.328 -0.962